Tautomeric equilibria, computed (isolated molecules, 298.15 K, machine-learned potential, ±2 kJ/mol)

| tautomer A | tautomer B | ΔH (A to B) (kJ/mol) | ΔG (A to B) (kJ/mol) | B at equilibrium (%) |
| --- | --- | --- | --- | --- |
| C=CN1CC(c2ccccc2)C=C1O | C=CN1CC(c2ccccc2)CC1=O | -110.7 | -109.8 | >99 |
| CC(O)=C1CC(=O)N(C#N)C1 | CC(=O)C1CC(=O)N(C#N)C1 | -35.8 | -35.6 | >99 |
| CC(O)=C1C=C(O)N(C#N)C1 | CC(=O)C1CC(=O)N(C#N)C1 | -116.3 | -114.7 | >99 |
| C=C(O)C1CC(=O)N(C#N)C1 | CC(=O)C1CC(=O)N(C#N)C1 | -41.0 | -44.1 | >99 |
| CC(=O)C1C=C(O)N(C#N)C1 | CC(=O)C1CC(=O)N(C#N)C1 | -93.1 | -92.3 | >99 |
| CC(=O)C1C=C(O)N(C(=O)O)C1 | CC(=O)C1CC(=O)N(C(=O)O)C1 | -83.3 | -83.0 | >99 |
| C=C(O)C1C=C(O)N(C(=O)O)C1 | CC(=O)C1CC(=O)N(C(=O)O)C1 | -131.3 | -133.8 | >99 |
| CC(O)=C1CC(=O)N(C(=O)O)C1 | CC(=O)C1CC(=O)N(C(=O)O)C1 | -37.3 | -38.3 | >99 |
| CC(O)=C1C=C(O)N(C(=O)O)C1 | CC(=O)C1CC(=O)N(C(=O)O)C1 | -107.6 | -106.6 | >99 |
| CC(=O)N1CC(=C(C)O)CC1=O | CC(=O)C1CC(=O)N(C(C)=O)C1 | -37.9 | -38.8 | >99 |
| C=C(O)N1CC(C(C)=O)CC1=O | CC(=O)C1CC(=O)N(C(C)=O)C1 | -71.8 | -74.6 | >99 |
| C=C(O)C1C=C(O)N(C(C)=O)C1 | CC(=O)C1CC(=O)N(C(C)=O)C1 | -118.9 | -123.1 | >99 |
| C=C(O)C1CC(=O)N(C(C)=O)C1 | CC(=O)C1CC(=O)N(C(C)=O)C1 | -43.8 | -46.9 | >99 |
| C=C(O)C1C=C(O)N(C(C)C)C1 | CC(=O)C1CC(=O)N(C(C)C)C1 | -157.5 | -162.7 | >99 |
| C=C(O)C1CC(=O)N(C(C)C)C1 | CC(=O)C1CC(=O)N(C(C)C)C1 | -45.6 | -48.8 | >99 |
| CC(O)=C1CC(=O)N(C(C)C)C1 | CC(=O)C1CC(=O)N(C(C)C)C1 | -38.0 | -38.9 | >99 |
| CC(O)=C1C=C(O)N(C(C)C)C1 | CC(=O)C1CC(=O)N(C(C)C)C1 | -143.1 | -144.1 | >99 |
| C=C(O)C1CC(=O)N(C(F)(F)F)C1 | CC(=O)C1CC(=O)N(C(F)(F)F)C1 | -42.4 | -45.5 | >99 |
| CC(O)=C1CC(=O)N(C(F)(F)F)C1 | CC(=O)C1CC(=O)N(C(F)(F)F)C1 | -38.2 | -38.1 | >99 |
| C=C(O)C1C=C(O)N(C(F)(F)F)C1 | CC(=O)C1CC(=O)N(C(F)(F)F)C1 | -136.9 | -141.3 | >99 |
| CC(=O)C1C=C(O)N(C(F)(F)F)C1 | CC(=O)C1CC(=O)N(C(F)(F)F)C1 | -90.9 | -92.1 | >99 |
| CC(O)=C1C=C(O)N(C(N)=O)C1 | CC(=O)C1CC(=O)N(C(N)=O)C1 | -115.9 | -116.0 | >99 |
| C=C(O)C1CC(=O)N(C(N)=O)C1 | CC(=O)C1CC(=O)N(C(N)=O)C1 | -44.1 | -47.1 | >99 |
| C=C(O)C1CC(=O)N(C(=N)O)C1 | CC(=O)C1CC(=O)N(C(N)=O)C1 | -120.7 | -124.7 | >99 |
| C=C(O)C1C=C(O)N(C(=N)O)C1 | CC(=O)C1CC(=O)N(C(N)=O)C1 | -208.3 | -211.5 | >99 |
| C=C(O)C1C=C(O)N(C)C1 | CC(=O)C1CC(=O)N(C)C1 | -156.7 | -162.8 | >99 |
| CC(O)=C1CC(=O)N(C)C1 | CC(=O)C1CC(=O)N(C)C1 | -37.1 | -37.5 | >99 |
| C=C(O)C1CC(=O)N(C)C1 | CC(=O)C1CC(=O)N(C)C1 | -45.2 | -48.2 | >99 |
| CC(=O)C1C=C(O)N(C)C1 | CC(=O)C1CC(=O)N(C)C1 | -113.3 | -115.6 | >99 |